# Calculated bond strengths (isolated molecules, 298.15 K, some bonds left out, ±0.02 eV)

## C=CCN=CCC(C)=O

bond  radicals formed           bond dissociation enthalpy (eV)
C-H   [CH]=CCN=CCC(C)=O + [H]   4.834
C-H   C=[C]CN=CCC(C)=O + [H]    4.708
C-H   C=CCN=[C]CC(C)=O + [H]    4.224
C-H   [CH2]C(=O)CC=NCC=C + [H]  4.167
C-C   [CH]=C + [CH2]N=CCC(C)=O  3.817
C-H   C=CCN=C[CH]C(C)=O + [H]   3.677
C-C   C=CCN=CC[C]=O + [CH3]     3.670
C-C   [CH]=NCC=C + [CH2]C(C)=O  3.635
C-H   C=C[CH]N=CCC(C)=O + [H]   3.339
C-C   [CH2]C=NCC=C + C[C]=O     3.111
C-N   [CH2]C=C + CC(=O)CC=[N]   2.614

## NNC1OCNC1C=O

bond  radicals formed         bond dissociation enthalpy (eV)
C-H   NNC1O[CH]NC1C=O + [H]   4.152
N-H   NNC1OC[N]C1C=O + [H]    4.126
C-H   NN[C]1OCNC1C=O + [H]    4.122
C-H   NNC1OCNC1[C]=O + [H]    3.941
N-H   [NH]NC1OCNC1C=O + [H]   3.605
N-H   N[N]C1OCNC1C=O + [H]    3.572
C-C   NNC1[CH]NCO1 + [CH]=O   3.440
C-H   NNC1OCN[C]1C=O + [H]    3.424
C-N   [NH]N + O=CC1[CH]OCN1   3.035
N-N   [NH2] + [NH]C1OCNC1C=O  2.964

## CCC(=O)OC

bond  radicals formed       bond dissociation enthalpy (eV)
C-H   [CH2]CC(=O)OC + [H]   4.416
C-O   CC[C]=O + C[O]        4.345
C-H   [CH2]OC(=O)CC + [H]   4.306
C-H   C[CH]C(=O)OC + [H]    4.059
C-C   [CH2]C + CO[C]=O      4.059
C-O   CCC([O])=O + [CH3]    3.797
C-C   [CH3] + [CH2]C(=O)OC  3.754

## C=C(C)CN=C=N

bond  radicals formed         bond dissociation enthalpy (eV)
C-H   [CH]=C(C)CN=C=N + [H]   4.868
C-C   C=[C]CN=C=N + [CH3]     4.365
C-C   C=[C]C + [CH2]N=C=N     3.952
C-H   [CH2]C(=C)CN=C=N + [H]  3.868
N-H   C=C(C)CN=C=[N] + [H]    3.840
C-H   C=C(C)[CH]N=C=N + [H]   3.458
C-N   [CH2]C(=C)C + [N]=C=N   2.647

## C(=CC1CC1)C1CC1

bond  radicals formed          bond dissociation enthalpy (eV)
C-C   [CH]=CC1CC1 + [CH]1CC1   4.787
C-H   [CH]1CC1C=CC1CC1 + [H]   4.741
C-H   [C](=CC1CC1)C1CC1 + [H]  4.685
C-H   C(=CC1CC1)[C]1CC1 + [H]  4.077

## O=C(O)C1CCO1

bond  radicals formed        bond dissociation enthalpy (eV)
C-O   O=[C]C1CCO1 + [OH]     4.760
C-H   O=C(O)C1[CH]CO1 + [H]  4.432
C-H   O=C(O)C1C[CH]O1 + [H]  4.215
C-C   O=[C]O + [CH]1CCO1     3.832
C-H   O=C(O)[C]1CCO1 + [H]   3.778

## CSc1ccc(CN)s1

bond  radicals formed           bond dissociation enthalpy (eV)
C-H   CSc1[c]cc(CN)s1 + [H]     5.020
C-H   CSc1c[c]c(CN)s1 + [H]     4.985
N-H   CSc1ccc(C[NH])s1 + [H]    4.384
C-C   CSc1cc[c]s1 + [CH2]N      4.308
C-H   [CH2]Sc1ccc(CN)s1 + [H]   4.103
C-S   C[S] + NCc1cc[c]s1        3.929
C-H   CSc1ccc([CH]N)s1 + [H]    3.415
C-N   [CH2]c1ccc(SC)s1 + [NH2]  3.037
C-S   [CH3] + NCc1ccc([S])s1    2.641

## C=CC(=C)CC(=O)O

bond  radicals formed           bond dissociation enthalpy (eV)
C-C   [CH]=C + C=[C]CC(=O)O     4.932
C-H   [CH]=C(C=C)CC(=O)O + [H]  4.904
C-H   [CH]=CC(=C)CC(=O)O + [H]  4.825
O-H   C=CC(=C)CC([O])=O + [H]   4.730
C-O   C=CC(=C)C[C]=O + [OH]     4.727
C-H   C=[C]C(=C)CC(=O)O + [H]   4.452
C-C   C=[C]C=C + [CH2]C(=O)O    3.768
C-H   C=CC(=C)[CH]C(=O)O + [H]  3.712
C-C   [CH2]C(=C)C=C + O=[C]O    3.481